Conformers, computed (isolated molecules, atoms numbered as in the SMILES, hydrogens last, from a machine-learned potential, ±0.1 kcal/mol)

CS(=O)(=O)C(=O)CCC(=O)c1ccc(C#N)cc1

conformer: shape, ΔE (kcal/mol)
1: C1-S2-C5-O6 8°; S2-C5-C7-C8 175°; C5-C7-C8-C9 -68°; C7-C8-C9-O10 -4°; C8-C9-C11-C12 -179°, 0.00
2: C1-S2-C5-O6 2°; S2-C5-C7-C8 -43°; C5-C7-C8-C9 -57°; C7-C8-C9-O10 -3°; C8-C9-C11-C12 2°, 0.09
3: C1-S2-C5-O6 36°; S2-C5-C7-C8 146°; C5-C7-C8-C9 -59°; C7-C8-C9-O10 7°; C8-C9-C11-C12 179°, 0.71
4: C1-S2-C5-O6 -15°; S2-C5-C7-C8 47°; C5-C7-C8-C9 177°; C7-C8-C9-O10 0°; C8-C9-C11-C12 179°, 1.18

OB(O)CBOc1ccccc1

1: H13-O1-B2-O3 176°; O1-B2-O3-H14 0°; O1-B2-C4-B5 42°; B2-C4-B5-O6 -55°; C4-B5-O6-C7 178°, 0.00
2: H13-O1-B2-O3 -179°; O1-B2-O3-H14 0°; O1-B2-C4-B5 -70°; B2-C4-B5-O6 -107°; C4-B5-O6-C7 174°, 1.70
3: H13-O1-B2-O3 179°; O1-B2-O3-H14 176°; O1-B2-C4-B5 -136°; B2-C4-B5-O6 -59°; C4-B5-O6-C7 -179°, 2.01
4: H13-O1-B2-O3 -1°; O1-B2-O3-H14 0°; O1-B2-C4-B5 -86°; B2-C4-B5-O6 -104°; C4-B5-O6-C7 180°, 4.48

C#CC/C=C/OCCC(=O)O

1: C2-C3-C4-C5 -119°; C4-C5-O6-C7 0°; C5-O6-C7-C8 -179°; O6-C7-C8-C9 180°; C7-C8-C9-O10 0°, 0.00
2: C2-C3-C4-C5 119°; C4-C5-O6-C7 1°; C5-O6-C7-C8 178°; O6-C7-C8-C9 -70°; C7-C8-C9-O10 -30°, 0.23
3: C2-C3-C4-C5 -122°; C4-C5-O6-C7 0°; C5-O6-C7-C8 179°; O6-C7-C8-C9 -61°; C7-C8-C9-O10 135°, 0.63
4: C2-C3-C4-C5 -119°; C4-C5-O6-C7 0°; C5-O6-C7-C8 -180°; O6-C7-C8-C9 -180°; C7-C8-C9-O10 -129°, 1.29
5: C2-C3-C4-C5 -1°; C4-C5-O6-C7 -173°; C5-O6-C7-C8 -179°; O6-C7-C8-C9 -180°; C7-C8-C9-O10 -1°, 1.49

C#CC/C=C\OCCC(=O)O

1: C2-C3-C4-C5 131°; C4-C5-O6-C7 -161°; C5-O6-C7-C8 -166°; O6-C7-C8-C9 70°; C7-C8-C9-O10 30°, 0.00
2: C2-C3-C4-C5 131°; C4-C5-O6-C7 172°; C5-O6-C7-C8 170°; O6-C7-C8-C9 -70°; C7-C8-C9-O10 -32°, 0.30
3: C2-C3-C4-C5 125°; C4-C5-O6-C7 -147°; C5-O6-C7-C8 72°; O6-C7-C8-C9 64°; C7-C8-C9-O10 33°, 0.32
4: C2-C3-C4-C5 -132°; C4-C5-O6-C7 168°; C5-O6-C7-C8 -174°; O6-C7-C8-C9 69°; C7-C8-C9-O10 32°, 0.33

O[C@H]1C[C@H](C(F)(F)F)[C@H]1C#C[C@]1(CC[C@H]2CO2)OCC[C@]1(Cl)Br

1: H24-O1-C2-C3 -147°; C3-C4-C5-F6 70°; C11-C12-C13-C14 -63°; C12-C13-C14-C15 153°; C13-C14-C15-C16 -144°, 0.00
2: H24-O1-C2-C3 -62°; C3-C4-C5-F6 -170°; C11-C12-C13-C14 -65°; C12-C13-C14-C15 -72°; C13-C14-C15-C16 -126°, 0.82
3: H24-O1-C2-C3 -154°; C3-C4-C5-F6 68°; C11-C12-C13-C14 62°; C12-C13-C14-C15 -172°; C13-C14-C15-C16 -142°, 1.01
4: H24-O1-C2-C3 -170°; C3-C4-C5-F6 -170°; C11-C12-C13-C14 -66°; C12-C13-C14-C15 72°; C13-C14-C15-C16 -169°, 1.96
5: H24-O1-C2-C3 101°; C3-C4-C5-F6 -50°; C11-C12-C13-C14 -49°; C12-C13-C14-C15 -65°; C13-C14-C15-C16 101°, 2.52

O[C@H]1C[C@H](C(F)(F)F)[C@H]1C#C[C@]1(CC[C@@H]2CO2)OCC[C@]1(Cl)Br

1: H24-O1-C2-C3 -166°; C3-C4-C5-F6 -172°; C11-C12-C13-C14 -46°; C12-C13-C14-C15 -59°; C13-C14-C15-C16 166°; hydrogen bond O1-H···O17 1.90 Å, 0.00
2: H24-O1-C2-C3 -54°; C3-C4-C5-F6 70°; C11-C12-C13-C14 -48°; C12-C13-C14-C15 -65°; C13-C14-C15-C16 -90°, 2.30
3: H24-O1-C2-C3 -154°; C3-C4-C5-F6 -172°; C11-C12-C13-C14 -56°; C12-C13-C14-C15 -177°; C13-C14-C15-C16 -89°, 2.99
4: H24-O1-C2-C3 -157°; C3-C4-C5-F6 69°; C11-C12-C13-C14 -48°; C12-C13-C14-C15 -65°; C13-C14-C15-C16 -90°, 4.06
5: H24-O1-C2-C3 -153°; C3-C4-C5-F6 -52°; C11-C12-C13-C14 62°; C12-C13-C14-C15 -173°; C13-C14-C15-C16 -94°, 4.36